Conformers (calculated, gas phase, atoms numbered as in the SMILES, hydrogens last, machine-learned potential, ±0.4 kJ/mol)

CC(C)[C@H]1C[C@@H]2CNC[C@H](OC(=O)c3cnncn3)[C@@H]2O1

conformer: shape | ΔE (kJ/mol)
- 1: C1-C2-C4-C5 -176°; C9-C10-O11-C12 162°; C10-O11-C12-O13 -5°; O11-C12-C14-C15 -18°; C5 on C6 equatorial; O11 on C10 equatorial; O21 on C20 axial | 0.0
- 2: C1-C2-C4-C5 62°; C9-C10-O11-C12 163°; C10-O11-C12-O13 -1°; O11-C12-C14-C15 -171°; C5 on C6 equatorial; O11 on C10 equatorial; O21 on C20 axial | 3.6
- 3: C1-C2-C4-C5 -66°; C9-C10-O11-C12 164°; C10-O11-C12-O13 -1°; O11-C12-C14-C15 -170°; C5 on C6 equatorial; O11 on C10 equatorial; O21 on C20 axial | 3.7
- 4: C1-C2-C4-C5 172°; C9-C10-O11-C12 162°; C10-O11-C12-O13 -5°; O11-C12-C14-C15 -13°; C5 on C6 equatorial; O11 on C10 equatorial; O21 on C20 axial | 5.2
- 5: C1-C2-C4-C5 -64°; C9-C10-O11-C12 82°; C10-O11-C12-O13 2°; O11-C12-C14-C15 4°; C5 on C6 equatorial; O11 on C10 equatorial; O21 on C20 axial | 5.5

CC(C)[C@H]1C[C@@H]2CNC[C@@H](OC(=O)c3cnncn3)[C@H]2O1

- 1: C1-C2-C4-C5 71°; C9-C10-O11-C12 -152°; C10-O11-C12-O13 14°; O11-C12-C14-C15 -179°; C5 on C6 equatorial; O11 on C10 axial; O21 on C20 equatorial | 0.0
- 2: C1-C2-C4-C5 -180°; C9-C10-O11-C12 -86°; C10-O11-C12-O13 2°; O11-C12-C14-C15 178°; C5 on C6 equatorial; O11 on C10 axial; O21 on C20 equatorial | 1.1
- 3: C1-C2-C4-C5 -54°; C9-C10-O11-C12 -87°; C10-O11-C12-O13 1°; O11-C12-C14-C15 177°; C5 on C6 equatorial; O11 on C10 axial; O21 on C20 equatorial | 1.1
- 4: C1-C2-C4-C5 -56°; C9-C10-O11-C12 -78°; C10-O11-C12-O13 1°; O11-C12-C14-C15 -177°; C5 on C6 equatorial; O11 on C10 axial; O21 on C20 equatorial | 4.8
- 5: C1-C2-C4-C5 71°; C9-C10-O11-C12 -78°; C10-O11-C12-O13 1°; O11-C12-C14-C15 -177°; C5 on C6 equatorial; O11 on C10 axial; O21 on C20 equatorial | 4.9

C=CC/C=C/C=C/C=C\S(C)(=O)=O

- 1: C1-C2-C3-C4 -118°; C2-C3-C4-C5 -119°; C4-C5-C6-C7 179°; C6-C7-C8-C9 177°; C8-C9-S10-C11 -85° | 0.0
- 2: C1-C2-C3-C4 -116°; C2-C3-C4-C5 12°; C4-C5-C6-C7 -179°; C6-C7-C8-C9 -176°; C8-C9-S10-C11 81° | 0.6
- 3: C1-C2-C3-C4 11°; C2-C3-C4-C5 -118°; C4-C5-C6-C7 179°; C6-C7-C8-C9 177°; C8-C9-S10-C11 -87° | 0.8
- 4: C1-C2-C3-C4 120°; C2-C3-C4-C5 -121°; C4-C5-C6-C7 -180°; C6-C7-C8-C9 -177°; C8-C9-S10-C11 86° | 1.9
- 5: C1-C2-C3-C4 -117°; C2-C3-C4-C5 -117°; C4-C5-C6-C7 180°; C6-C7-C8-C9 180°; C8-C9-S10-C11 179° | 8.3

C=CC/C=C/C=C\C=C/S(C)(=O)=O

- 1: C1-C2-C3-C4 -115°; C2-C3-C4-C5 13°; C4-C5-C6-C7 -179°; C6-C7-C8-C9 174°; C8-C9-S10-C11 -79° | 0.0
- 2: C1-C2-C3-C4 -117°; C2-C3-C4-C5 -115°; C4-C5-C6-C7 -179°; C6-C7-C8-C9 173°; C8-C9-S10-C11 -77° | 0.3
- 3: C1-C2-C3-C4 -11°; C2-C3-C4-C5 115°; C4-C5-C6-C7 179°; C6-C7-C8-C9 -172°; C8-C9-S10-C11 77° | 0.8
- 4: C1-C2-C3-C4 121°; C2-C3-C4-C5 -118°; C4-C5-C6-C7 -179°; C6-C7-C8-C9 173°; C8-C9-S10-C11 -78° | 2.0
- 5: C1-C2-C3-C4 117°; C2-C3-C4-C5 117°; C4-C5-C6-C7 -179°; C6-C7-C8-C9 179°; C8-C9-S10-C11 180° | 8.3

C=CC/C=C/C=C\C=C\S(C)(=O)=O

- 1: C1-C2-C3-C4 -117°; C2-C3-C4-C5 -120°; C4-C5-C6-C7 178°; C6-C7-C8-C9 180°; C8-C9-S10-C11 -112° | 0.0
- 2: C1-C2-C3-C4 -116°; C2-C3-C4-C5 11°; C4-C5-C6-C7 -179°; C6-C7-C8-C9 -180°; C8-C9-S10-C11 111° | 0.1
- 3: C1-C2-C3-C4 -117°; C2-C3-C4-C5 -115°; C4-C5-C6-C7 -179°; C6-C7-C8-C9 -180°; C8-C9-S10-C11 113° | 0.1
- 4: C1-C2-C3-C4 11°; C2-C3-C4-C5 -114°; C4-C5-C6-C7 -178°; C6-C7-C8-C9 -180°; C8-C9-S10-C11 112° | 0.7

C#C[C@H]1CCC[C@H]1/C(=N\c1cncnc1O)SC

- 1: C6-C7-C8-N9 -171°; C8-N9-C10-C11 -113°; N14-C15-O16-H30 -2°; C7-C8-S17-C18 180° | 0.0
- 2: C6-C7-C8-N9 -142°; C8-N9-C10-C11 -114°; N14-C15-O16-H30 -2°; C7-C8-S17-C18 170° | 0.1
- 3: C6-C7-C8-N9 -142°; C8-N9-C10-C11 -116°; N14-C15-O16-H30 -2°; C7-C8-S17-C18 178° | 2.3
- 4: C6-C7-C8-N9 -144°; C8-N9-C10-C11 61°; N14-C15-O16-H30 180°; C7-C8-S17-C18 170°; hydrogen bond O16-H···N9 2.16 Å | 4.4